**Vibrations of C=C(C)/C(=C\B(O)O)C1CC1, C8H13BO2, calculated (gas phase, harmonic)**

Vibrational wavenumbers, cm⁻¹: 31, 40, 81, 102, 156, 178, 192, 222, 257, 309, 328, 396, 465, 522, 559, 578, 652, 670, 680, 708, 769, 788, 832, 850, 882, 906, 934, 942, 961, 1029, 1039, 1046, 1059, 1074, 1080, 1086, 1138, 1146, 1206, 1231, 1251, 1326, 1385, 1408, 1424, 1428, 1450, 1472, 1484, 1500, 1514, 1666, 1683, 3035, 3101, 3130, 3138, 3142, 3145, 3151, 3160, 3232, 3234, 3250, 3786, 3856
Zero-point energy: 126.5 kcal/mol
Entropy at 298.15 K (vibrations below 60 cm^-1 counted as 60): 452.7 J/(mol K)
Rotational constants (GHz): 1.367, 0.817, 0.585